## Bonds broken and formed (computed, isolated molecules, 298.15 K, bond dissociation enthalpies in kJ/mol, machine-learned potential, ±2 kJ/mol)

NCNS(=O)(=O)CBr + OO -> NO + O=S(=O)(CBr)NCO: ΔH -100.4 kJ/mol
  broken: N-C in NCNS(=O)(=O)CBr 351.4, O-O in OO 209.5
  formed: N-O in NO 265.9, C-O in O=S(=O)(CBr)NCO 395.4